## Computed enthalpies of isomers (isolated molecules, 298.15 K)

### C17H27NOS (±1.3 kJ/mol)

isomer,ΔH relative to the lowest isomer listed (kJ/mol)
O=C(C[C@H]1CS[C@H]2CC[C@H]2C1)[C@@]12CCCC[C@@H]1CNC2,0.0
O=C(C[C@H]1CS[C@H]2CC[C@@H]2C1)[C@@]12CCCC[C@@H]1CNC2,11.3
O=C(C[C@H]1CS[C@@H]2CC[C@H]2C1)[C@]12CCCC[C@H]1CNC2,12.1
O=C(C[C@H]1CS[C@H]2CC[C@H]2C1)[C@]12CCCC[C@@H]1CNC2,12.8

### C8H12O2S (±0.9 kJ/mol)

isomer,ΔH relative to the lowest isomer listed (kJ/mol)
O=C1OC[C@H](C2CCC2)[C@H]1S,0.0
O=C1OC[C@H](C2CCC2)[C@@H]1S,2.3

### C8H12O (±1.7 kJ/mol)

isomer,ΔH relative to the lowest isomer listed (kJ/mol)
C=CCCC(=O)C(=C)C,0.0
C#CCC[C@H](C=O)CC,81.1
CC#CC[C@H](O)C1CC1,130.3

### C2H5NO3 (±1.2 kJ/mol)

isomer,ΔH relative to the lowest isomer listed (kJ/mol)
O=C(O)NCO,0.0
N[C@H](O)C(=O)O,32.3
CONC(=O)O,199.2
N[C@H]1OCOO1,366.6
CCO[N+](=O)[O-],452.1

### C10H14O2S (±1 kJ/mol)

isomer,ΔH relative to the lowest isomer listed (kJ/mol)
C=CC[C@H](O)[C@H](O)Cc1cccs1,0.0
C=CC[C@H](O)[C@@H](O)Cc1cccs1,0.2

### C10H16O2S (±1 kJ/mol)

isomer,ΔH relative to the lowest isomer listed (kJ/mol)
C=C[C@H]1CC[C@H](OC(C)=O)C[C@@H]1S,0.0
C=C[C@H]1CC[C@H](OC(C)=O)C[C@H]1S,6.0
C=C[C@H]1CC[C@@H](OC(C)=O)C[C@H]1S,6.9

### C7H7FO2 (±0.8 kJ/mol)

isomer,ΔH relative to the lowest isomer listed (kJ/mol)
O/C(=C\c1ccco1)CF,0.0
O/C(=C/c1ccco1)CF,16.5

### C11H18O3S (±1 kJ/mol)

isomer,ΔH relative to the lowest isomer listed (kJ/mol)
COC(=O)[C@H]1CC[C@@H]1S[C@@H]1CCCCO1,0.0
COC(=O)[C@H]1CC[C@@H]1S[C@H]1CCCCO1,6.1
COC(=O)[C@H]1CC[C@H]1S[C@@H]1CCCCO1,9.4
COC(=O)[C@H]1CC[C@H]1S[C@H]1CCCCO1,9.7